Calculated reaction energies (gas phase, 298.15 K, ±3 kJ/mol):

reaction	reaction enthalpy (kJ/mol)	Gibbs energy of reaction (kJ/mol)	log10 K
CS(=O)(=O)C1C=CCC=C1 + bromine, BrBr = CS(=O)(=O)C1C=CCC(Br)C1Br	-98.4	-47.7	8.4